Conformers (computed, gas phase, atoms numbered as in the SMILES, hydrogens last, ±0.004 eV)

**C[C@@H]1CNC[C@@H](OCc2ccccc2CO)[C@@H]1C(N)=O**

conformer: shape | ΔE (eV)
- 1: C5-C6-O7-C8 -163°; C6-O7-C8-C9 60°; O7-C8-C9-C10 -110°; C13-C14-C15-O16 107°; C14-C15-O16-H39 61°; hydrogen bond O16-H···O7 1.90 Å; hydrogen bond N19-H···N4 2.06 Å | 0.000
- 2: C5-C6-O7-C8 -81°; C6-O7-C8-C9 -179°; O7-C8-C9-C10 112°; C13-C14-C15-O16 -98°; C14-C15-O16-H39 -58°; C1 on C2 axial; O7 on C6 equatorial; C18 on C17 equatorial; hydrogen bond O16-H···O7 1.98 Å; hydrogen bond N19-H···O7 1.97 Å | 0.002
- 3: C5-C6-O7-C8 -144°; C6-O7-C8-C9 -103°; O7-C8-C9-C10 138°; C13-C14-C15-O16 -78°; C14-C15-O16-H39 -176°; C1 on C2 axial; O7 on C6 equatorial; C18 on C17 equatorial; hydrogen bond N19-H···O16 2.24 Å | 0.092
- 4: C5-C6-O7-C8 -159°; C6-O7-C8-C9 72°; O7-C8-C9-C10 54°; C13-C14-C15-O16 116°; C14-C15-O16-H39 165°; hydrogen bond N19-H···N4 2.01 Å | 0.141

**C[C@@H]1CNC[C@H](OCc2ccccc2CO)[C@@H]1C(N)=O**

- 1: C5-C6-O7-C8 89°; C6-O7-C8-C9 -179°; O7-C8-C9-C10 117°; C13-C14-C15-O16 121°; C14-C15-O16-H39 124°; C1 on C2 axial; O7 on C6 axial; C18 on C17 equatorial; hydrogen bond O16-H···O20 1.88 Å | 0.000
- 2: C5-C6-O7-C8 78°; C6-O7-C8-C9 176°; O7-C8-C9-C10 -113°; C13-C14-C15-O16 96°; C14-C15-O16-H39 64°; C1 on C2 equatorial; O7 on C6 equatorial; C18 on C17 axial; hydrogen bond O16-H···O7 2.01 Å | 0.005
- 3: C5-C6-O7-C8 -41°; C6-O7-C8-C9 -146°; O7-C8-C9-C10 -34°; C13-C14-C15-O16 89°; C14-C15-O16-H39 99°; C1 on C2 equatorial; O7 on C6 equatorial; C18 on C17 axial; hydrogen bond O16-H···O20 1.88 Å; hydrogen bond N19-H···O16 2.17 Å | 0.032
- 4: C5-C6-O7-C8 72°; C6-O7-C8-C9 -87°; O7-C8-C9-C10 135°; C13-C14-C15-O16 127°; C14-C15-O16-H39 -62°; C1 on C2 equatorial; O7 on C6 equatorial; C18 on C17 axial; hydrogen bond N19-H···O7 2.23 Å | 0.086
- 5: C5-C6-O7-C8 75°; C6-O7-C8-C9 108°; O7-C8-C9-C10 66°; C13-C14-C15-O16 116°; C14-C15-O16-H39 -55°; C1 on C2 axial; O7 on C6 axial; C18 on C17 equatorial; hydrogen bond N19-H···O7 2.02 Å | 0.188

**C[C@@H]1CNC[C@H](OCc2ccccc2CO)[C@H]1C(N)=O**

- 1: C5-C6-O7-C8 80°; C6-O7-C8-C9 58°; O7-C8-C9-C10 -116°; C13-C14-C15-O16 41°; C14-C15-O16-H39 55°; C1 on C2 equatorial; O7 on C6 equatorial; C18 on C17 equatorial; hydrogen bond O16-H···O20 1.88 Å | 0.000
- 2: C5-C6-O7-C8 70°; C6-O7-C8-C9 161°; O7-C8-C9-C10 122°; C13-C14-C15-O16 132°; C14-C15-O16-H39 145°; C1 on C2 equatorial; O7 on C6 equatorial; C18 on C17 equatorial; hydrogen bond O16-H···O20 1.97 Å | 0.110
- 3: C5-C6-O7-C8 94°; C6-O7-C8-C9 180°; O7-C8-C9-C10 121°; C13-C14-C15-O16 20°; C14-C15-O16-H39 69°; C1 on C2 equatorial; O7 on C6 equatorial; C18 on C17 equatorial | 0.228
- 4: C5-C6-O7-C8 68°; C6-O7-C8-C9 158°; O7-C8-C9-C10 117°; C13-C14-C15-O16 16°; C14-C15-O16-H39 -174°; C1 on C2 equatorial; O7 on C6 equatorial; C18 on C17 equatorial | 0.232
- 5: C5-C6-O7-C8 68°; C6-O7-C8-C9 169°; O7-C8-C9-C10 124°; C13-C14-C15-O16 127°; C14-C15-O16-H39 -58°; C1 on C2 equatorial; O7 on C6 equatorial; C18 on C17 equatorial; hydrogen bond N19-H···O16 2.25 Å | 0.265

**NC1=C[C@@H]1Oc1ccccc1**

- 1: H12-N1-C2-C3 159°; C3-C4-O5-C6 -146°; C4-O5-C6-C7 -178° | 0.000
- 2: H12-N1-C2-C3 25°; C3-C4-O5-C6 88°; C4-O5-C6-C7 -4° | 0.009
- 3: H12-N1-C2-C3 -23°; C3-C4-O5-C6 88°; C4-O5-C6-C7 -5° | 0.032
- 4: H12-N1-C2-C3 -22°; C3-C4-O5-C6 -153°; C4-O5-C6-C7 -176° | 0.040

**COCC[C@@H](Cl)c1ccc(N)cc1**

- 1: C1-O2-C3-C4 177°; O2-C3-C4-C5 -58°; C3-C4-C5-Cl6 179°; C4-C5-C7-C8 -66°; C9-C10-N11-H24 -27° | 0.000
- 2: C1-O2-C3-C4 -178°; O2-C3-C4-C5 61°; C3-C4-C5-Cl6 64°; C4-C5-C7-C8 117°; C9-C10-N11-H24 156° | 0.017
- 3: C1-O2-C3-C4 -71°; O2-C3-C4-C5 -56°; C3-C4-C5-Cl6 175°; C4-C5-C7-C8 108°; C9-C10-N11-H24 156° | 0.064
- 4: C1-O2-C3-C4 -178°; O2-C3-C4-C5 -177°; C3-C4-C5-Cl6 177°; C4-C5-C7-C8 -56°; C9-C10-N11-H24 -27° | 0.076
- 5: C1-O2-C3-C4 179°; O2-C3-C4-C5 175°; C3-C4-C5-Cl6 62°; C4-C5-C7-C8 122°; C9-C10-N11-H24 26° | 0.078

**C=C/C=C(\CO)C(=O)c1ccccc1**

- 1: C1-C2-C3-C4 -179°; C3-C4-C5-O6 -102°; C4-C5-O6-H21 -60°; C3-C4-C7-O8 151°; C4-C7-C9-C10 -35°; hydrogen bond O6-H···O8 2.13 Å | 0.000
- 2: C1-C2-C3-C4 -177°; C3-C4-C5-O6 -137°; C4-C5-O6-H21 -67°; C3-C4-C7-O8 -154°; C4-C7-C9-C10 39°; hydrogen bond O6-H···O8 2.14 Å | 0.016
- 3: C1-C2-C3-C4 38°; C3-C4-C5-O6 -93°; C4-C5-O6-H21 -62°; C3-C4-C7-O8 145°; C4-C7-C9-C10 -33°; hydrogen bond O6-H···O8 2.29 Å | 0.100
- 4: C1-C2-C3-C4 -178°; C3-C4-C5-O6 -72°; C4-C5-O6-H21 -71°; C3-C4-C7-O8 -153°; C4-C7-C9-C10 -148° | 0.115